Isomers (calculated, gas phase, 298.15 K, from a machine-learned potential, ±1.2 kJ/mol)

C6H13F

isomer: enthalpy above the lowest of these (kJ/mol)
CC[C@@H](C)CCF: 6.0
CC(C)[C@@H](C)CF: 0.0

C12H13NO2

CC(=O)O/C=C(\c1ccncc1)C1CC1: 1.5
CC(=O)O/C=C(/c1ccncc1)C1CC1: 0.0